Electron affinities of radicals, computed (gas phase, 298.15 K, ±0.02 eV)

radical: anion, electron affinity (eV)
CCC=CC(=O)[CH]N: CCC=CC(=O)[CH-]N, 1.248
CCC=CC(=O)C[NH]: CCC=CC(=O)C[NH-], 1.399
[NH]Cc1ccc2cc[nH]c2c1: [NH-]Cc1ccc2cc[nH]c2c1, 1.007
NCc1ccc2c(c1)[N]C=C2: NCc1ccc2cc[n-]c2c1, 2.529